# Conformers of N#CC/C=C/CCO (computed, isolated molecules, atoms numbered as in the SMILES, hydrogens last, ±0.1 kcal/mol)

| conformer | shape | ΔE (kcal/mol) |
| --- | --- | --- |
| 1 | C2-C3-C4-C5 -3°; C4-C5-C6-C7 -109°; C5-C6-C7-O8 64°; C6-C7-O8-H17 -55° | 0.00 |
| 2 | C2-C3-C4-C5 -122°; C4-C5-C6-C7 -107°; C5-C6-C7-O8 66°; C6-C7-O8-H17 -55° | 0.79 |
| 3 | C2-C3-C4-C5 -1°; C4-C5-C6-C7 -123°; C5-C6-C7-O8 -65°; C6-C7-O8-H17 174° | 1.22 |
| 4 | C2-C3-C4-C5 -121°; C4-C5-C6-C7 -120°; C5-C6-C7-O8 -63°; C6-C7-O8-H17 176° | 1.24 |
| 5 | C2-C3-C4-C5 -123°; C4-C5-C6-C7 121°; C5-C6-C7-O8 62°; C6-C7-O8-H17 -179° | 1.40 |